Calculated positions (Å), relaxed positions (Å), forces (meV/Å, ±9) and work on the way back, half of force times distance (meV), distorted molecules. Atoms in the order of the SMILES, hydrogens last

C#C/C=C/OCC(=C)CO

| atom | x (Å) | y (Å) | z (Å) | x0 (Å) | y0 (Å) | z0 (Å) | Fx (meV/Å) | Fy (meV/Å) | Fz (meV/Å) | work (meV) |
| --- | --- | --- | --- | --- | --- | --- | --- | --- | --- | --- |
| C1 | 2.015 | 2.365 | -2.958 | 2.015 | 2.365 | -2.958 | 44 | 50 | -43 | 0 |
| C2 | 1.324 | 1.622 | -2.304 | 1.324 | 1.622 | -2.304 | -32 | -43 | 35 | 0 |
| C3 | 0.531 | 0.724 | -1.536 | 0.531 | 0.724 | -1.536 | 27 | -14 | -19 | 0 |
| C4 | -0.665 | 1.109 | -1.063 | -0.665 | 1.109 | -1.063 | -93 | -37 | 62 | 0 |
| O5 | -1.538 | 0.375 | -0.341 | -1.538 | 0.375 | -0.341 | -122 | 181 | -202 | 0 |
| C6 | -1.186 | -0.984 | -0.069 | -1.186 | -0.984 | -0.069 | -1178 | 940 | -90 | 0 |
| C7 | -0.118 | -1.104 | 0.981 | -0.118 | -1.104 | 0.981 | -7327 | 7234 | -82 | 0 |
| C8 | 0.592 | -2.020 | 0.686 | 0.807 | -2.060 | 0.926 | 10369 | -5216 | 6899 | 2047 |
| C9 | -0.189 | -0.104 | 2.102 | -0.189 | -0.104 | 2.102 | 215 | -225 | 256 | 0 |
| O10 | -1.505 | 0.050 | 2.610 | -1.505 | 0.050 | 2.610 | 135 | -75 | -133 | 0 |
| H11 | 2.618 | 3.022 | -3.534 | 2.618 | 3.022 | -3.534 | -8 | -11 | 10 | 0 |
| H12 | 0.932 | -0.260 | -1.340 | 0.932 | -0.260 | -1.340 | -9 | 33 | -23 | 0 |
| H13 | -1.048 | 2.104 | -1.241 | -1.048 | 2.104 | -1.241 | 13 | 0 | -2 | 0 |
| H14 | -0.897 | -1.487 | -0.994 | -0.897 | -1.487 | -0.994 | -11 | 58 | 21 | 0 |
| H15 | -2.111 | -1.425 | 0.298 | -2.111 | -1.425 | 0.298 | -53 | 7 | -23 | 0 |
| H16 | 0.871 | -2.738 | 0.085 | 0.871 | -2.738 | 0.085 | 250 | -3002 | -3794 | 0 |
| H17 | 1.524 | -2.192 | 1.725 | 1.524 | -2.192 | 1.725 | -2258 | 266 | -2760 | 0 |
| H18 | 0.432 | -0.437 | 2.931 | 0.432 | -0.437 | 2.931 | 40 | -67 | -17 | 0 |
| H19 | 0.202 | 0.857 | 1.755 | 0.202 | 0.857 | 1.755 | 8 | -81 | -79 | 0 |
| H20 | -1.999 | 0.565 | 1.968 | -1.999 | 0.565 | 1.968 | -9 | 2 | -18 | 0 |

Sum of the work: 2047 meV. Energy above the relaxed shape: 2544 meV

CSCOC(=S)Cc1cccs1

| atom | x (Å) | y (Å) | z (Å) | x0 (Å) | y0 (Å) | z0 (Å) | Fx (meV/Å) | Fy (meV/Å) | Fz (meV/Å) | work (meV) |
| --- | --- | --- | --- | --- | --- | --- | --- | --- | --- | --- |
| C1 | -1.868 | 0.248 | 1.705 | -1.868 | 0.248 | 1.705 | -2239 | -2874 | 1007 | 0 |
| S2 | -2.570 | 0.854 | 0.158 | -2.570 | 0.854 | 0.158 | -132 | -201 | 66 | 0 |
| C3 | -1.453 | 2.220 | -0.123 | -1.453 | 2.220 | -0.123 | 59 | 13 | 79 | 0 |
| O4 | -0.105 | 1.788 | -0.347 | -0.105 | 1.788 | -0.347 | 13 | -5 | -8 | 0 |
| C5 | 0.224 | 1.289 | -1.541 | 0.224 | 1.289 | -1.541 | 4 | 5 | 7 | 0 |
| S6 | -0.681 | 1.336 | -2.891 | -0.681 | 1.336 | -2.891 | -8 | 1 | 5 | 0 |
| C7 | 1.574 | 0.621 | -1.438 | 1.574 | 0.621 | -1.438 | -1 | -6 | -16 | 0 |
| C8 | 1.466 | -0.585 | -0.550 | 1.466 | -0.585 | -0.550 | -3 | 4 | -2 | 0 |
| C9 | 0.813 | -1.757 | -0.818 | 0.813 | -1.757 | -0.818 | -10 | -17 | 9 | 0 |
| C10 | 0.839 | -2.665 | 0.276 | 0.839 | -2.665 | 0.276 | -7 | -15 | 0 | 0 |
| C11 | 1.508 | -2.163 | 1.356 | 1.508 | -2.163 | 1.356 | -3 | -15 | -7 | 0 |
| S12 | 2.102 | -0.588 | 1.045 | 2.102 | -0.588 | 1.045 | 11 | 7 | 10 | 0 |
| H13 | -0.849 | -0.100 | 1.552 | -0.849 | -0.100 | 1.552 | -125 | -264 | 68 | 0 |
| H14 | -2.673 | -0.839 | 2.116 | -2.487 | -0.589 | 2.020 | 2626 | 3523 | -1320 | 748 |
| H15 | -1.895 | 1.021 | 2.470 | -1.895 | 1.021 | 2.470 | -177 | -194 | 113 | 0 |
| H16 | -1.388 | 2.851 | 0.759 | -1.388 | 2.851 | 0.759 | -2 | 4 | -18 | 0 |
| H17 | -1.819 | 2.777 | -0.982 | -1.819 | 2.777 | -0.982 | -20 | -7 | -2 | 0 |
| H18 | 2.287 | 1.335 | -1.025 | 2.287 | 1.335 | -1.025 | 8 | 6 | 9 | 0 |
| H19 | 1.900 | 0.337 | -2.434 | 1.900 | 0.337 | -2.434 | -3 | 5 | 4 | 0 |
| H20 | 0.323 | -1.950 | -1.760 | 0.323 | -1.950 | -1.760 | -2 | -1 | -4 | 0 |
| H21 | 0.386 | -3.645 | 0.260 | 0.386 | -3.645 | 0.260 | 11 | 25 | 3 | 0 |
| H22 | 1.692 | -2.636 | 2.305 | 1.692 | -2.636 | 2.305 | -1 | 7 | -5 | 0 |

Sum of the work: 748 meV. Energy above the relaxed shape: 1012 meV

C=C/C=C/C=C\c1cccs1

| atom | x (Å) | y (Å) | z (Å) | x0 (Å) | y0 (Å) | z0 (Å) | Fx (meV/Å) | Fy (meV/Å) | Fz (meV/Å) | work (meV) |
| --- | --- | --- | --- | --- | --- | --- | --- | --- | --- | --- |
| C1 | 3.188 | -2.314 | 2.361 | 3.073 | -2.347 | 2.311 | -5136 | 558 | -387 | 296 |
| C2 | 1.950 | -1.682 | 1.836 | 1.997 | -1.798 | 1.732 | 6294 | -2095 | -1114 | 327 |
| C3 | 2.100 | -1.038 | 0.487 | 2.055 | -0.992 | 0.531 | -177 | 1289 | 1721 | 71 |
| C4 | 1.076 | -0.310 | -0.024 | 0.969 | -0.441 | -0.050 | -3084 | -5075 | 5385 | 427 |
| C5 | 0.997 | 0.250 | -1.223 | 1.036 | 0.335 | -1.266 | 14814 | -4615 | 1018 | 71 |
| C6 | 0.183 | 0.880 | -1.750 | 0.020 | 1.002 | -1.853 | -15968 | 11533 | -11802 | 2613 |
| C7 | -1.296 | 1.198 | -1.399 | -1.332 | 1.157 | -1.334 | 634 | -1382 | 4659 | 168 |
| C8 | -1.726 | 1.208 | -0.034 | -1.788 | 1.260 | -0.041 | -3258 | 304 | 569 | 107 |
| C9 | -3.356 | 1.320 | 0.183 | -3.193 | 1.428 | 0.043 | 6528 | 427 | -10439 | 1286 |
| C10 | -3.855 | 1.520 | -1.206 | -3.793 | 1.459 | -1.184 | 15954 | -2599 | 7838 | 660 |
| S11 | -2.648 | 1.236 | -2.433 | -2.650 | 1.287 | -2.443 | -592 | 697 | -67 | 19 |
| H12 | 3.032 | -3.071 | 3.189 | 2.988 | -2.944 | 3.207 | 639 | 1264 | -908 | 58 |
| H13 | 4.135 | -2.217 | 1.843 | 4.062 | -2.208 | 1.893 | -191 | 70 | 165 | 11 |
| H14 | 0.993 | -1.913 | 2.242 | 1.016 | -1.951 | 2.169 | -483 | 144 | 303 | -19 |
| H15 | 3.092 | -0.881 | 0.010 | 3.034 | -0.829 | 0.091 | -585 | -549 | 619 | 28 |
| H16 | -0.022 | -0.596 | 0.447 | -0.004 | -0.609 | 0.395 | 2820 | 1064 | -838 | 40 |
| H17 | 2.000 | 0.420 | -1.877 | 1.997 | 0.354 | -1.767 | -1587 | -1190 | 1852 | 144 |
| H18 | 0.228 | 1.414 | -2.862 | 0.215 | 1.470 | -2.810 | 857 | -1591 | 2742 | 21 |
| H19 | -1.078 | 1.160 | 0.889 | -1.130 | 1.259 | 0.815 | -648 | 122 | -1491 | 78 |
| H20 | -3.864 | 1.419 | 1.005 | -3.735 | 1.532 | 0.971 | -2577 | 483 | 4459 | -215 |
| H21 | -4.682 | 1.578 | -1.450 | -4.838 | 1.575 | -1.411 | -14253 | 1139 | -4281 | 1027 |

Sum of the work: 7218 meV. Energy above the relaxed shape: 6971 meV